Computed conformers (gas phase, atoms numbered as in the SMILES, hydrogens last, from a machine-learned potential, ±0.004 eV)

CCOc1ccc2c(c1)C[C@](C(N)=O)(C(=O)O)[C@H](OC)C2

conformer	shape	ΔE (eV)
1	C1-C2-O3-C4 -78°; C2-O3-C4-C5 -5°; C10-C11-C12-N13 -85°; C11-C12-N13-H32 175°; C10-C11-C15-O16 28°; hydrogen bond N13-H···O16 2.28 Å; hydrogen bond O17-H···O19 1.72 Å	0.000
2	C1-C2-O3-C4 180°; C2-O3-C4-C5 179°; C10-C11-C12-N13 -50°; C11-C12-N13-H32 -32°; C10-C11-C15-O16 81°; hydrogen bond N13-H···O16 2.09 Å; hydrogen bond O17-H···O19 1.65 Å	0.066
3	C1-C2-O3-C4 178°; C2-O3-C4-C5 -179°; C10-C11-C12-N13 -147°; C11-C12-N13-H32 -24°; C10-C11-C15-O16 17°	0.135
4	C1-C2-O3-C4 -78°; C2-O3-C4-C5 -5°; C10-C11-C12-N13 115°; C11-C12-N13-H32 19°; C10-C11-C15-O16 -103°; hydrogen bond N13-H···O19 1.92 Å; hydrogen bond O17-H···O14 1.71 Å	0.146
5	C1-C2-O3-C4 -78°; C2-O3-C4-C5 -5°; C10-C11-C12-N13 -159°; C11-C12-N13-H32 -26°; C10-C11-C15-O16 -140°	0.171

CCOc1ccc2c(c1)C[C@](C(N)=O)(C(=O)O)[C@@H](OC)C2

conformer	shape	ΔE (eV)
1	C1-C2-O3-C4 -180°; C2-O3-C4-C5 179°; C10-C11-C12-N13 136°; C11-C12-N13-H32 173°; C10-C11-C15-O16 -98°; hydrogen bond N13-H···O19 1.96 Å; hydrogen bond O17-H···O14 1.84 Å	0.000
2	C1-C2-O3-C4 78°; C2-O3-C4-C5 -177°; C10-C11-C12-N13 136°; C11-C12-N13-H32 15°; C10-C11-C15-O16 -98°; hydrogen bond N13-H···O19 1.95 Å; hydrogen bond O17-H···O14 1.84 Å	0.052
3	C1-C2-O3-C4 179°; C2-O3-C4-C5 1°; C10-C11-C12-N13 171°; C11-C12-N13-H32 -176°; C10-C11-C15-O16 -88°; hydrogen bond N13-H···O19 1.97 Å	0.064
4	C1-C2-O3-C4 -79°; C2-O3-C4-C5 -4°; C10-C11-C12-N13 160°; C11-C12-N13-H32 4°; C10-C11-C15-O16 -68°; hydrogen bond N13-H···O19 1.99 Å	0.123
5	C1-C2-O3-C4 -79°; C2-O3-C4-C5 178°; C10-C11-C12-N13 -2°; C11-C12-N13-H32 7°; C10-C11-C15-O16 -8°; hydrogen bond O17-H···O14 1.77 Å	0.130

CCOc1ccc2c(c1)CNCC[C@](C(C)=O)(C(F)(F)F)C2

conformer	shape	ΔE (eV)
1	C1-C2-O3-C4 -179°; C2-O3-C4-C5 -1°; C13-C14-C15-C16 153°; C13-C14-C18-F19 57°	0.000
2	C1-C2-O3-C4 180°; C2-O3-C4-C5 -180°; C13-C14-C15-C16 -177°; C13-C14-C18-F19 -169°	0.054
3	C1-C2-O3-C4 -179°; C2-O3-C4-C5 179°; C13-C14-C15-C16 -26°; C13-C14-C18-F19 177°	0.055
4	C1-C2-O3-C4 180°; C2-O3-C4-C5 179°; C13-C14-C15-C16 -34°; C13-C14-C18-F19 -176°	0.068
5	C1-C2-O3-C4 79°; C2-O3-C4-C5 3°; C13-C14-C15-C16 -26°; C13-C14-C18-F19 58°	0.096

CCOc1ccc2c(c1N(C)C)CC[C@H]2O

conformer	shape	ΔE (eV)
1	C1-C2-O3-C4 -180°; C2-O3-C4-C5 0°; C8-C9-N10-C11 -115°; C14-C15-O16-H35 64°	0.000
2	C1-C2-O3-C4 179°; C2-O3-C4-C5 1°; C8-C9-N10-C11 -113°; C14-C15-O16-H35 -73°	0.045
3	C1-C2-O3-C4 -180°; C2-O3-C4-C5 0°; C8-C9-N10-C11 -110°; C14-C15-O16-H35 -67°	0.056
4	C1-C2-O3-C4 77°; C2-O3-C4-C5 6°; C8-C9-N10-C11 -116°; C14-C15-O16-H35 64°	0.056

CCOc1ccc2c(ccc3ncsc32)c1

conformer	shape	ΔE (eV)
1	C1-C2-O3-C4 -179°; C2-O3-C4-C5 180°	0.000
2	C1-C2-O3-C4 79°; C2-O3-C4-C5 -179°	0.053
3	C1-C2-O3-C4 180°; C2-O3-C4-C5 0°	0.062
4	C1-C2-O3-C4 -77°; C2-O3-C4-C5 -6°	0.108

CCOc1ccc2ccccc2c1C

conformer	shape	ΔE (eV)
1	C1-C2-O3-C4 -180°; C2-O3-C4-C5 0°	0.000
2	C1-C2-O3-C4 -74°; C2-O3-C4-C5 -11°	0.048
3	C1-C2-O3-C4 179°; C2-O3-C4-C5 -86°	0.054
4	C1-C2-O3-C4 71°; C2-O3-C4-C5 66°	0.058